## Reaction thermochemistry (calculated, isolated molecules, 298.15 K, ±1.8 to 4 kJ/mol)

{"reaction": "OCN1CCN(O)CC1 + chlorine, ClCl → OCN1CCN(O)C(Cl)C1 + hydrogen chloride, Cl", "delta_h_kj_per_mol": -138, "delta_g_kj_per_mol": -134, "log10_k": 23.5}
{"reaction": "OCN1CCN(O)CC1 → O=CN1CCN(O)CC1 + hydrogen, [H][H]", "delta_h_kj_per_mol": 8, "delta_g_kj_per_mol": -29, "log10_k": 5.1}
{"reaction": "Nc1ccc2nc(C3CC3)[nH]c2c1 + nitric acid, O[N+](=O)[O-] → Nc1cc([N+](=O)[O-])c2nc(C3CC3)[nH]c2c1 + water, O", "delta_h_kj_per_mol": -114, "delta_g_kj_per_mol": -108, "log10_k": 18.9}
{"reaction": "Nc1ccc2nc(C3CC3)[nH]c2c1 + hydrogen, [H][H] → CCCc1nc2ccc(N)cc2[nH]1", "delta_h_kj_per_mol": -147, "delta_g_kj_per_mol": -114, "log10_k": 20.0}
{"reaction": "isopropenylcyclopropane, C=C(C)C1CC1 + hydrogen, [H][H] → C=C(C)C(C)C", "delta_h_kj_per_mol": -153, "delta_g_kj_per_mol": -120, "log10_k": 21.0}
{"reaction": "isopropenylcyclopropane, C=C(C)C1CC1 + hydrogen, [H][H] → C=C(C)CCC", "delta_h_kj_per_mol": -150, "delta_g_kj_per_mol": -118, "log10_k": 20.6}
{"reaction": "ClCNc1nn[nH]n1 + water, O → OCNc1nn[nH]n1 + hydrogen chloride, Cl", "delta_h_kj_per_mol": 7, "delta_g_kj_per_mol": 12, "log10_k": -2.0}
{"reaction": "ClCNc1nn[nH]n1 + chlorine, ClCl → ClC(Cl)Nc1nn[nH]n1 + hydrogen chloride, Cl", "delta_h_kj_per_mol": -104, "delta_g_kj_per_mol": -102, "log10_k": 17.8}
{"reaction": "Cc1ccc(C2=CC2)cc1 + hydrogen bromide, Br → Cc1ccc(C2(Br)CC2)cc1", "delta_h_kj_per_mol": -150, "delta_g_kj_per_mol": -101, "log10_k": 17.8}
{"reaction": "Cc1ccc(C2=CC2)cc1 + bromine, BrBr → Cc1ccc(C2(Br)CC2Br)cc1", "delta_h_kj_per_mol": -187, "delta_g_kj_per_mol": -136, "log10_k": 23.8}
{"reaction": "O=Cc1ccc(S)[nH]1 + water, O → OC(O)c1ccc(S)[nH]1", "delta_h_kj_per_mol": -5, "delta_g_kj_per_mol": 42, "log10_k": -7.3}
{"reaction": "O=Cc1ccc(S)[nH]1 + nitric acid, O[N+](=O)[O-] → O=Cc1[nH]c(S)cc1[N+](=O)[O-] + water, O", "delta_h_kj_per_mol": -112, "delta_g_kj_per_mol": -106, "log10_k": 18.6}